Bond dissociation enthalpy by substituent (computed, gas phase, 298.15 K, ±0.5 kcal/mol)

{"substituent": "chloromethyl", "molecule": "COCCN(C=O)CCCl", "product": "COCC[N]CCCl + [CH]=O", "bond_dissociation_enthalpy_kcal_per_mol": 94.4}
{"substituent": "ethyl", "molecule": "CCCN(C=O)CCOC", "product": "CCC[N]CCOC + [CH]=O", "bond_dissociation_enthalpy_kcal_per_mol": 94.7}
{"substituent": "4-nitrophenyl", "molecule": "COCCN(C=O)Cc1ccc([N+](=O)[O-])cc1", "product": "COCC[N]Cc1ccc([N+](=O)[O-])cc1 + [CH]=O", "bond_dissociation_enthalpy_kcal_per_mol": 94.9}
{"substituent": "aminomethyl", "molecule": "COCCN(C=O)CCN", "product": "COCC[N]CCN + [CH]=O", "bond_dissociation_enthalpy_kcal_per_mol": 95.4}
{"substituent": "H", "molecule": "COCCN(C)C=O", "product": "C[N]CCOC + [CH]=O", "bond_dissociation_enthalpy_kcal_per_mol": 95.5}
{"substituent": "4-methylphenyl", "molecule": "COCCN(C=O)Cc1ccc(C)cc1", "product": "COCC[N]Cc1ccc(C)cc1 + [CH]=O", "bond_dissociation_enthalpy_kcal_per_mol": 95.8}
{"substituent": "4-fluorophenyl", "molecule": "COCCN(C=O)Cc1ccc(F)cc1", "product": "COCC[N]Cc1ccc(F)cc1 + [CH]=O", "bond_dissociation_enthalpy_kcal_per_mol": 96.3}
{"substituent": "hydroxy", "molecule": "COCCN(C=O)CO", "product": "COCC[N]CO + [CH]=O", "bond_dissociation_enthalpy_kcal_per_mol": 97.4}
{"substituent": "acetamido", "molecule": "COCCN(C=O)CNC(C)=O", "product": "COCC[N]CNC(C)=O + [CH]=O", "bond_dissociation_enthalpy_kcal_per_mol": 98.2}

{"substituent": "hydroxy", "molecule": "CCOC(=O)C(O)O", "product": "CCOC(=O)C([O])O + [H]", "bond_dissociation_enthalpy_kcal_per_mol": 106.1}
{"substituent": "methylthio", "molecule": "CCOC(=O)C(O)SC", "product": "CCOC(=O)C([O])SC + [H]", "bond_dissociation_enthalpy_kcal_per_mol": 106.1}
{"substituent": "methoxy", "molecule": "CCOC(=O)C(O)OC", "product": "CCOC(=O)C([O])OC + [H]", "bond_dissociation_enthalpy_kcal_per_mol": 108.7}
{"substituent": "amino", "molecule": "CCOC(=O)C(N)O", "product": "CCOC(=O)C(N)[O] + [H]", "bond_dissociation_enthalpy_kcal_per_mol": 108.9}
{"substituent": "tert-butyl", "molecule": "CCOC(=O)C(O)C(C)(C)C", "product": "CCOC(=O)C([O])C(C)(C)C + [H]", "bond_dissociation_enthalpy_kcal_per_mol": 109.2}
{"substituent": "formyl", "molecule": "CCOC(=O)C(O)C=O", "product": "CCOC(=O)C([O])C=O + [H]", "bond_dissociation_enthalpy_kcal_per_mol": 109.7}
{"substituent": "carbamoyl", "molecule": "CCOC(=O)C(O)C(N)=O", "product": "CCOC(=O)C([O])C(N)=O + [H]", "bond_dissociation_enthalpy_kcal_per_mol": 109.9}
{"substituent": "benzyl", "molecule": "CCOC(=O)C(O)Cc1ccccc1", "product": "CCOC(=O)C([O])Cc1ccccc1 + [H]", "bond_dissociation_enthalpy_kcal_per_mol": 110.1}
{"substituent": "ethyl", "molecule": "CCOC(=O)C(O)CC", "product": "CCOC(=O)C([O])CC + [H]", "bond_dissociation_enthalpy_kcal_per_mol": 110.3}
{"substituent": "bromo", "molecule": "CCOC(=O)C(O)Br", "product": "CCOC(=O)C([O])Br + [H]", "bond_dissociation_enthalpy_kcal_per_mol": 110.7}
{"substituent": "methoxycarbonyl", "molecule": "CCOC(=O)C(O)C(=O)OC", "product": "CCOC(=O)C([O])C(=O)OC + [H]", "bond_dissociation_enthalpy_kcal_per_mol": 111.2}
{"substituent": "hydroxymethyl", "molecule": "CCOC(=O)C(O)CO", "product": "CCOC(=O)C([O])CO + [H]", "bond_dissociation_enthalpy_kcal_per_mol": 111.3}

{"substituent": "H", "molecule": "CN(C)CCCBr", "product": "CN(C)C[CH]CBr + [H]", "bond_dissociation_enthalpy_kcal_per_mol": 96.0}
{"substituent": "ethyl", "molecule": "CCC(Br)CCN(C)C", "product": "CCC(Br)[CH]CN(C)C + [H]", "bond_dissociation_enthalpy_kcal_per_mol": 96.1}
{"substituent": "methoxymethyl", "molecule": "COCC(Br)CCN(C)C", "product": "COCC(Br)[CH]CN(C)C + [H]", "bond_dissociation_enthalpy_kcal_per_mol": 96.3}
{"substituent": "carbamoyl", "molecule": "CN(C)CCC(Br)C(N)=O", "product": "CN(C)C[CH]C(Br)C(N)=O + [H]", "bond_dissociation_enthalpy_kcal_per_mol": 96.9}
{"substituent": "formyl", "molecule": "CN(C)CCC(Br)C=O", "product": "CN(C)C[CH]C(Br)C=O + [H]", "bond_dissociation_enthalpy_kcal_per_mol": 97.7}
{"substituent": "cyano", "molecule": "CN(C)CCC(Br)C#N", "product": "CN(C)C[CH]C(Br)C#N + [H]", "bond_dissociation_enthalpy_kcal_per_mol": 98.2}
{"substituent": "hydroxymethyl", "molecule": "CN(C)CCC(Br)CO", "product": "CN(C)C[CH]C(Br)CO + [H]", "bond_dissociation_enthalpy_kcal_per_mol": 98.5}